# Computed conformers (gas phase, atoms numbered as in the SMILES, hydrogens last, ±0.4 kJ/mol)

## O=S(=O)(c1ncon1)[C@H]1CCNCOCC1

{"conformer": "1", "shape": "O1-S2-C4-N5 -64°; O1-S2-C9-C10 171°", "relative_energy_kj_per_mol": 0.0}
{"conformer": "2", "shape": "O1-S2-C4-N5 -169°; O1-S2-C9-C10 -76°", "relative_energy_kj_per_mol": 0.0}
{"conformer": "3", "shape": "O1-S2-C4-N5 169°; O1-S2-C9-C10 53°", "relative_energy_kj_per_mol": 0.7}
{"conformer": "4", "shape": "O1-S2-C4-N5 52°; O1-S2-C9-C10 -81°", "relative_energy_kj_per_mol": 0.9}
{"conformer": "5", "shape": "O1-S2-C4-N5 -68°; O1-S2-C9-C10 -175°", "relative_energy_kj_per_mol": 6.6}

## O=S(=O)(c1ncon1)N(/C=N/O)C(F)(F)F

{"conformer": "1", "shape": "O1-S2-C4-N5 56°; O1-S2-N9-C10 -1°; S2-N9-C10-N11 140°; C10-N11-O12-H19 179°; S2-N9-C13-F14 -88°", "relative_energy_kj_per_mol": 0.0}
{"conformer": "2", "shape": "O1-S2-C4-N5 -81°; O1-S2-N9-C10 -2°; S2-N9-C10-N11 144°; C10-N11-O12-H19 180°; S2-N9-C13-F14 29°", "relative_energy_kj_per_mol": 2.2}
{"conformer": "3", "shape": "O1-S2-C4-N5 162°; O1-S2-N9-C10 -36°; S2-N9-C10-N11 -46°; C10-N11-O12-H19 -178°; S2-N9-C13-F14 -67°", "relative_energy_kj_per_mol": 3.8}
{"conformer": "4", "shape": "O1-S2-C4-N5 -80°; O1-S2-N9-C10 163°; S2-N9-C10-N11 43°; C10-N11-O12-H19 180°; S2-N9-C13-F14 -50°", "relative_energy_kj_per_mol": 6.0}

## O=S(=O)(c1ncon1)N(/C=N\O)C(F)(F)F

{"conformer": "1", "shape": "O1-S2-C4-N5 -62°; O1-S2-N9-C10 -144°; S2-N9-C10-N11 -63°; C10-N11-O12-H19 175°; S2-N9-C13-F14 169°", "relative_energy_kj_per_mol": 0.0}
{"conformer": "2", "shape": "O1-S2-C4-N5 -83°; O1-S2-N9-C10 139°; S2-N9-C10-N11 63°; C10-N11-O12-H19 -178°; S2-N9-C13-F14 76°", "relative_energy_kj_per_mol": 3.5}

## O=S(=O)(c1ncsn1)c1nnc[nH]1

{"conformer": "1", "shape": "O1-S2-C4-N5 -57°; O1-S2-C9-N10 -180°", "relative_energy_kj_per_mol": 0.0}
{"conformer": "2", "shape": "O1-S2-C4-N5 -27°; O1-S2-C9-N10 -44°", "relative_energy_kj_per_mol": 2.7}